Distorted molecules, calculated forces (hartree/bohr, ±0.00018) and positions (bohr). Atoms in the order of the SMILES, hydrogens last

**C#CCCC[C@H](Cl)CC#C**

Energy above the relaxed shape: 0.0522 hartree

C1: force (0.0130, -0.1445, 0.0214); at (-0.602, -5.194, -3.673)
C2: force (-0.0197, 0.1835, -0.0235); at (-0.703, -3.056, -4.015)
C3: force (-0.0062, -0.0499, 0.0235); at (-1.046, -0.137, -4.348)
C4: force (0.0578, -0.0218, -0.0278); at (1.185, 1.317, -3.344)
C5: force (0.0365, -0.0059, -0.0338); at (1.881, 0.737, -0.580)
C6: force (0.0696, -0.0796, 0.0422); at (-0.298, 1.171, 1.208)
Cl7: force (-0.0301, 0.0663, -0.0050); at (-1.362, 4.071, 1.169)
C8: force (0.0159, -0.0015, -0.0593); at (0.849, 0.526, 4.005)
C9: force (-0.0207, 0.0011, 0.0242); at (-1.045, 0.522, 5.805)
C10: force (-0.0513, -0.0021, 0.0413); at (-2.686, 0.507, 7.349)
H11: force (-0.0026, 0.0077, -0.0009); at (-0.364, -7.186, -3.403)
H12: force (0.0071, -0.0065, -0.0025); at (-2.778, 0.450, -3.334)
H13: force (0.0022, 0.0048, -0.0163); at (-1.436, 0.197, -6.293)
H14: force (-0.0043, 0.0176, -0.0021); at (0.862, 3.286, -3.580)
H15: force (-0.0458, 0.0103, 0.0307); at (3.049, 0.856, -4.631)
H16: force (-0.0156, -0.0040, 0.0027); at (3.548, 1.958, -0.139)
H17: force (-0.0238, 0.0212, 0.0126); at (2.766, -1.237, -0.636)
H18: force (-0.0175, -0.0030, 0.0010); at (-1.669, -0.254, 0.794)
H19: force (0.0034, 0.0084, -0.0020); at (1.676, -1.380, 3.898)
H20: force (0.0026, -0.0038, -0.0038); at (2.268, 1.958, 4.446)
H21: force (0.0294, 0.0017, -0.0227); at (-4.305, 0.447, 8.701)

**N#Cc1ccc(/C=C/OCOC(F)(F)F)cc1**

Energy above the relaxed shape: 0.3162 hartree

N1: force (-0.0335, -0.0150, -0.1919); at (-2.295, 0.012, -11.926)
C2: force (0.0510, 0.0175, 0.2276); at (-1.994, 0.206, -9.903)
C3: force (0.0772, 0.0861, -0.0885); at (-1.255, 0.225, -7.145)
C4: force (-0.0938, -0.1064, 0.0743); at (-2.322, -1.377, -5.662)
C5: force (0.0586, 0.0052, 0.0437); at (-1.777, -1.498, -3.061)
C6: force (0.0179, 0.0491, -0.0288); at (0.267, -0.145, -1.918)
C7: force (-0.0272, 0.0251, -0.1756); at (0.967, -0.350, 0.897)
C8: force (0.1129, 0.1779, 0.0178); at (1.584, 1.546, 2.106)
O9: force (-0.0226, 0.0678, -0.0111); at (2.689, 1.614, 4.425)
C10: force (-0.1419, -0.1402, -0.3157); at (2.314, -0.351, 5.756)
O11: force (0.1029, -0.0286, -0.1264); at (-0.317, -1.291, 6.088)
C12: force (-0.1303, 0.0188, 0.1327); at (-1.274, -0.439, 7.964)
F13: force (0.0767, -0.0114, 0.0482); at (-0.262, -0.808, 10.155)
F14: force (0.0080, 0.0769, -0.0261); at (-1.948, 1.902, 8.044)
F15: force (-0.0487, -0.0374, -0.0225); at (-3.470, -1.574, 8.395)
C16: force (-0.1748, -0.1527, -0.0922); at (1.634, 1.681, -3.557)
C17: force (-0.0603, -0.0628, 0.0667); at (0.922, 1.816, -6.264)
H18: force (0.0378, 0.0418, 0.0044); at (-3.911, -2.870, -6.249)
H19: force (-0.0178, -0.0019, -0.0200); at (-2.404, -2.857, -1.632)
H20: force (-0.0519, -0.1462, 0.0727); at (0.274, -1.825, 1.530)
H21: force (-0.0352, -0.0539, 0.0193); at (2.383, 3.511, 1.148)
H22: force (-0.0358, 0.0406, 0.0098); at (3.390, -2.239, 4.792)
H23: force (0.1771, 0.0028, 0.3487); at (3.087, -0.458, 7.106)
H24: force (0.1400, 0.1271, 0.0503); at (2.808, 2.943, -3.468)
H25: force (0.0137, 0.0198, -0.0174); at (1.860, 2.995, -7.527)

**C[C@H]1CC[C@@H](C=O)C1**

Energy above the relaxed shape: 0.2142 hartree

C1: force (-0.0365, -0.0887, 0.0054); at (2.215, 3.877, 1.594)
C2: force (0.1933, -0.0169, 0.2064); at (0.210, 1.508, 1.264)
C3: force (-0.1057, 0.1430, -0.1169); at (-1.834, 1.344, -0.170)
C4: force (0.0055, -0.0762, -0.1192); at (-2.804, -1.128, -0.125)
C5: force (-0.1108, -0.0696, 0.0392); at (0.031, -2.726, -0.487)
C6: force (0.0320, 0.0960, 0.1636); at (0.284, -3.602, -3.350)
O7: force (0.0695, 0.0163, -0.1069); at (1.979, -2.442, -4.127)
C8: force (-0.1371, 0.0676, -0.1125); at (1.946, -1.057, 0.871)
H9: force (0.0282, 0.0155, -0.0590); at (3.000, 4.022, -0.140)
H10: force (-0.0152, 0.0105, 0.0050); at (3.732, 3.272, 2.874)
H11: force (-0.0154, 0.0511, 0.0223); at (0.986, 5.314, 1.962)
H12: force (-0.0060, 0.0060, -0.0460); at (-0.204, 1.204, 3.509)
H13: force (0.0393, -0.0377, -0.0116); at (-3.456, 2.933, 0.394)
H14: force (-0.0248, -0.0299, 0.0295); at (-1.103, 2.218, -2.162)
H15: force (-0.0170, -0.0189, 0.0359); at (-3.853, -1.436, 1.488)
H16: force (0.0321, 0.0097, 0.0553); at (-4.147, -1.567, -2.039)
H17: force (0.0134, 0.0223, -0.0053); at (-0.479, -4.583, 0.535)
H18: force (-0.0630, -0.0667, -0.0529); at (-1.054, -4.759, -3.906)
H19: force (0.0598, -0.0576, 0.1126); at (2.775, -2.022, 2.125)
H20: force (0.0585, 0.0243, -0.0450); at (3.065, -0.780, -0.640)

**NCC(CN)CN**

Energy above the relaxed shape: 0.2175 hartree

N1: force (0.0041, -0.0652, 0.0185); at (-2.666, -0.235, 2.189)
C2: force (0.0899, 0.1252, 0.1088); at (-2.496, -0.108, -0.689)
C3: force (-0.1122, 0.0709, -0.0602); at (0.448, 0.185, -1.451)
C4: force (0.1717, 0.1127, 0.0263); at (1.714, -1.829, -0.261)
N5: force (-0.0222, -0.1586, 0.0385); at (0.981, -4.085, -0.738)
C6: force (0.2365, -0.1701, 0.0677); at (1.081, 3.036, -0.881)
N7: force (-0.0114, -0.0793, -0.0869); at (1.677, 3.384, 2.523)
H8: force (0.0005, 0.0540, -0.0302); at (-2.242, -2.176, 2.937)
H9: force (0.0000, 0.0116, -0.0070); at (-4.524, -0.269, 2.707)
H10: force (0.0012, 0.0243, -0.0175); at (-3.751, 1.429, -0.991)
H11: force (-0.0737, -0.1550, -0.0802); at (-3.233, -1.488, -1.428)
H12: force (0.0061, 0.0040, 0.0606); at (0.394, -0.044, -3.816)
H13: force (-0.0383, -0.0074, 0.0155); at (3.968, -1.415, -1.044)
H14: force (-0.0110, 0.0115, 0.0120); at (2.139, -1.583, 1.708)
H15: force (-0.0332, 0.0211, -0.0250); at (2.254, -5.389, 0.144)
H16: force (-0.0032, -0.0191, -0.0510); at (0.879, -4.400, -2.518)
H17: force (-0.1494, 0.1231, -0.0521); at (-0.253, 4.020, -1.317)
H18: force (-0.0522, 0.0121, 0.0363); at (3.086, 3.257, -2.038)
H19: force (0.0058, 0.0256, 0.0106); at (-0.088, 2.636, 2.913)
H20: force (-0.0089, 0.0585, 0.0153); at (2.004, 5.135, 2.181)

**CS(=O)(=O)/C=C\C=C\S**

Energy above the relaxed shape: 0.2303 hartree

C1: force (0.1053, 0.0735, -0.1741); at (-1.219, -3.616, -2.925)
S2: force (0.1526, 0.1495, -0.0258); at (1.058, -3.128, -1.035)
O3: force (0.0395, -0.0994, 0.0290); at (2.311, -5.372, -0.752)
O4: force (-0.0987, -0.0674, 0.0442); at (3.085, -1.014, -2.196)
C5: force (0.0054, 0.0575, 0.0374); at (-0.327, -2.154, 1.629)
C6: force (-0.0851, -0.1338, 0.0569); at (-0.379, 0.358, 2.463)
C7: force (0.0435, 0.1620, -0.0389); at (0.147, 2.330, 1.069)
C8: force (-0.0657, -0.0405, 0.0911); at (-0.090, 4.817, 2.037)
S9: force (-0.0227, 0.0155, 0.0357); at (0.576, 7.808, 1.146)
H10: force (-0.1263, -0.1385, 0.0496); at (-2.268, -4.904, -2.478)
H11: force (-0.0172, -0.0054, 0.0586); at (-0.106, -4.196, -4.974)
H12: force (-0.0446, 0.0644, -0.0096); at (-1.752, -2.117, -3.968)
H13: force (-0.0028, -0.0220, 0.0003); at (-1.033, -3.448, 2.983)
H14: force (0.0409, 0.0218, -0.0267); at (-1.816, 0.296, 4.169)
H15: force (-0.0065, -0.0110, 0.0083); at (1.205, 2.259, -0.721)
H16: force (0.0443, -0.0157, -0.0726); at (-1.461, 5.097, 4.403)
H17: force (0.0382, -0.0105, -0.0634); at (1.670, 6.883, -0.701)

**[N-]=[N+]=NC(=O)/C=C/CO**

Energy above the relaxed shape: 0.1500 hartree

N1: force (0.1664, -0.1898, -0.4886); at (2.010, -4.496, -7.396)
N2: force (-0.1672, 0.1992, 0.5020); at (1.442, -3.825, -5.760)
N3: force (0.0080, -0.0075, 0.0277); at (0.647, -3.431, -3.515)
C4: force (-0.0054, -0.0753, -0.1672); at (0.943, -0.845, -2.534)
O5: force (0.0240, 0.0464, 0.0040); at (1.260, 0.693, -4.177)
C6: force (-0.0473, -0.0310, 0.1674); at (0.063, -0.618, -0.203)
C7: force (0.0258, 0.0771, 0.0126); at (-0.012, 1.600, 0.902)
C8: force (0.0603, -0.0541, 0.0661); at (-0.729, 2.427, 3.518)
O9: force (-0.0605, 0.0542, -0.0656); at (-1.629, 0.086, 5.099)
H10: force (0.0162, 0.0220, -0.0468); at (-0.548, -2.193, 1.259)
H11: force (-0.0087, -0.0196, 0.0010); at (0.722, 3.314, -0.117)
H12: force (-0.0458, -0.0130, -0.0565); at (1.079, 3.036, 5.012)
H13: force (-0.0163, 0.0006, 0.0097); at (-1.920, 4.064, 3.365)
H14: force (0.0505, -0.0091, 0.0340); at (-3.419, -0.017, 4.262)

**CS/C(C)=C/CC(=O)O**

Energy above the relaxed shape: 0.1919 hartree

C1: force (0.0614, -0.0781, 0.0900); at (-1.752, -5.891, -1.004)
S2: force (0.0084, 0.0808, -0.0044); at (-1.889, -3.243, -2.659)
C3: force (-0.0384, -0.0046, -0.0281); at (-0.497, -0.981, -0.223)
C4: force (0.1190, 0.0542, -0.1026); at (1.679, -1.669, 1.194)
C5: force (-0.0790, 0.0169, -0.0686); at (-1.596, 1.280, -0.014)
C6: force (0.0537, -0.0523, 0.0503); at (-0.656, 3.694, 1.230)
C7: force (-0.0455, -0.0431, -0.0217); at (1.411, 5.277, -0.127)
O8: force (0.0048, 0.0310, -0.0145); at (3.566, 4.723, 0.279)
O9: force (-0.1669, -0.1689, 0.2325); at (0.260, 6.580, -2.102)
H10: force (-0.0161, -0.0077, -0.0228); at (-2.371, -7.620, -1.806)
H11: force (-0.0007, 0.0071, -0.0150); at (-2.633, -5.880, 0.913)
H12: force (-0.0373, 0.0211, -0.0126); at (0.352, -6.580, -0.480)
H13: force (-0.0475, 0.0318, 0.0469); at (3.420, -2.675, -0.553)
H14: force (-0.0208, -0.0195, -0.0096); at (2.833, -0.062, 2.026)
H15: force (-0.0133, -0.0863, 0.0717); at (1.667, -3.136, 2.282)
H16: force (0.0729, 0.0075, 0.0426); at (-3.799, 1.324, -1.351)
H17: force (-0.0319, 0.0322, 0.0014); at (-2.130, 4.526, 2.216)
H18: force (-0.0145, 0.0165, -0.0336); at (0.449, 2.904, 3.003)
H19: force (0.1917, 0.1613, -0.2017); at (1.088, 7.353, -3.077)

**C=C/C=C\C(=O)C(C)(C)C**

Energy above the relaxed shape: 0.0889 hartree

C1: force (-0.0007, 0.0111, 0.0023); at (7.516, -3.384, -1.646)
C2: force (-0.0160, -0.0895, -0.0178); at (5.093, -2.750, -1.267)
C3: force (0.2205, 0.1023, 0.0000); at (3.928, -0.566, -0.675)
C4: force (-0.1422, 0.0325, 0.0215); at (2.072, 0.767, -0.188)
C5: force (-0.0277, 0.0093, 0.0046); at (-0.334, -0.675, -0.256)
O6: force (0.0025, 0.0017, 0.0004); at (-0.425, -2.887, -0.883)
C7: force (-0.0027, -0.0033, -0.0001); at (-2.730, 0.757, 0.502)
C8: force (-0.0008, 0.0011, 0.0000); at (-4.986, -1.023, 0.364)
C9: force (0.0004, -0.0006, -0.0001); at (-2.438, 1.743, 3.208)
C10: force (0.0005, -0.0006, -0.0004); at (-3.133, 2.974, -1.316)
H11: force (-0.0004, 0.0021, 0.0006); at (9.011, -1.996, -1.503)
H12: force (-0.0027, 0.0008, 0.0005); at (8.052, -5.298, -2.112)
H13: force (0.0068, -0.0221, -0.0054); at (3.605, -4.133, -1.418)
H14: force (-0.0474, -0.0423, -0.0046); at (5.970, 1.140, -0.500)
H15: force (0.0101, -0.0034, -0.0019); at (1.938, 2.749, 0.285)
H16: force (0.0001, -0.0002, 0.0002); at (-4.749, -2.619, 1.638)
H17: force (0.0000, -0.0001, -0.0001); at (-5.218, -1.773, -1.537)
H18: force (-0.0004, -0.0002, 0.0001); at (-6.699, -0.005, 0.887)
H19: force (0.0000, 0.0002, 0.0000); at (-4.172, 2.698, 3.779)
H20: force (-0.0001, 0.0002, -0.0001); at (-2.100, 0.193, 4.524)
H21: force (0.0002, 0.0003, 0.0002); at (-0.889, 3.087, 3.385)
H22: force (0.0000, 0.0003, -0.0001); at (-1.597, 4.342, -1.233)
H23: force (0.0001, 0.0002, 0.0000); at (-4.876, 3.953, -0.818)
H24: force (0.0000, 0.0002, 0.0003); at (-3.305, 2.310, -3.260)